Deprotonation enthalpies (calculated, isolated molecules, 298.15 K, ±0.02 eV)

**CSc1coc(CN)n1**

ion formed	atom	deprotonation enthalpy (eV)
CSc1coc(C[NH-])n1	N	16.735

**NC(=O)CNc1cccc(C=O)c1**

ion formed	atom	deprotonation enthalpy (eV)
[NH-]C(=O)CNc1cccc(C=O)c1	N	14.972
NC(=O)C[N-]c1cccc(C=O)c1	N	15.027
NC(=O)[CH-]Nc1cccc(C=O)c1	C	15.553

**CN(C)c1cccc(OCS)c1**

ion formed	atom	deprotonation enthalpy (eV)
CN(C)c1cccc(OC[S-])c1	S	14.862

**Nc1nccc(O)n1**

ion formed	atom	deprotonation enthalpy (eV)
Nc1nccc([O-])n1	O	14.771
[NH-]c1nccc(O)n1	N	15.551

**CC(=O)OC(CN)CO**

ion formed	atom	deprotonation enthalpy (eV)
[CH2-]C(=O)OC(CN)CO	C	15.738
CC(=O)OC(CN)C[O-]	O	15.880

**CS(=O)(=O)CNc1cccc(C(=O)O)c1**

ion formed	atom	deprotonation enthalpy (eV)
CS(=O)(=O)CNc1cccc(C(=O)[O-])c1	O	14.429
CS(=O)(=O)C[N-]c1cccc(C(=O)O)c1	N	14.826
CS(=O)(=O)[CH-]Nc1cccc(C(=O)O)c1	C	15.423
[CH2-]S(=O)(=O)CNc1cccc(C(=O)O)c1	C	15.515

**C=CCOCC=CCC(=O)O**

ion formed	atom	deprotonation enthalpy (eV)
C=CCOCC=CCC(=O)[O-]	O	14.638
C=CCOCC=C[CH-]C(=O)O	C	15.126

**N#CCCC=C=Cc1ccc(N)cc1**

ion formed	atom	deprotonation enthalpy (eV)
N#CCCC=C=Cc1ccc([NH-])cc1	N	15.418
N#C[CH-]CC=C=Cc1ccc(N)cc1	C	15.939

**COC(=O)C(O)C(=O)OCC=O**

ion formed	atom	deprotonation enthalpy (eV)
COC(=O)[C-](O)C(=O)OCC=O	C	14.791
COC(=O)C(O)C(=O)O[CH-]C=O	C	15.124
COC(=O)C([O-])C(=O)OCC=O	O	15.411

**CN=CS(C)(=O)=O**

ion formed	atom	deprotonation enthalpy (eV)
[CH2-]S(=O)(=O)C=NC	C	15.626

**OCCC1CC(O)C1**

ion formed	atom	deprotonation enthalpy (eV)
[O-]C1CC(CCO)C1	O	15.452
[O-]CCC1CC(O)C1	O	16.152

**O=C(O)c1cccc(C(=O)C[N+](=O)[O-])c1**

ion formed	atom	deprotonation enthalpy (eV)
O=C([O-])c1cccc(C(=O)C[N+](=O)[O-])c1	O	14.174
O=C(O)c1cccc(C(=O)[CH-][N+](=O)[O-])c1	C	14.221